Tautomeric equilibria, calculated (gas phase, 298.15 K, from a machine-learned potential, ±0.6 kcal/mol)

tautomer A: tautomer B, ΔH (A to B) (kcal/mol), ΔG (A to B) (kcal/mol)
CC(=O)Oc1cocc1OC(C)=O: C=C(O)Oc1cocc1OC(C)=O, 24.7, 25.6
CC(=O)Oc1cocc1OC(C)=O: C=C(O)Oc1cocc1OC(=C)O, 51.4, 52.8
CC(=O)Oc1cocc1[N+](=O)[O-]: C=C(O)Oc1cocc1[N+](=O)[O-], 25.6, 26.0